Relaxed molecules: calculated positions (Å); atoms in the order of the SMILES, hydrogens last

C=C[C@H](CCO)O/C=C\OC(C)=O:

atom,x (Å),y (Å),z (Å)
C1,-3.846,-1.082,-0.037
C2,-2.895,-0.437,0.634
C3,-1.448,-0.812,0.576
C4,-0.873,-1.196,1.928
C5,0.608,-1.556,1.865
O6,1.463,-0.435,1.764
O7,-0.661,0.303,0.117
C8,-0.762,0.577,-1.212
C9,0.277,1.081,-1.871
O10,1.453,1.278,-1.178
C11,2.536,1.685,-1.898
C12,3.714,1.854,-0.992
O13,2.509,1.873,-3.082
H14,-3.607,-1.922,-0.677
H15,-4.886,-0.797,0.040
H16,-3.138,0.408,1.269
H17,-1.311,-1.642,-0.127
H18,-1.017,-0.374,2.632
H19,-1.438,-2.054,2.296
H20,0.774,-2.249,1.031
H21,0.894,-2.072,2.779
H22,1.140,0.100,1.032
H23,-1.715,0.409,-1.696
H24,0.260,1.365,-2.909
H25,3.877,0.940,-0.425
H26,3.504,2.649,-0.278
H27,4.589,2.104,-1.580

Double bonds: C1=C2, C8=C9, C11=O13

C3 [C@H]: H17, C4, O7 anticlockwise seen from C2
C8=C9 Z: O7 and O10 on the same side

C#C/C=C(/C)[C@H]1CO1:

atom,x (Å),y (Å),z (Å)
C1,-0.838,2.001,-2.212
C2,-0.423,1.739,-1.108
C3,0.072,1.436,0.194
C4,0.059,0.195,0.705
C5,0.585,-0.127,2.065
C6,-0.523,-0.930,-0.080
C7,0.243,-1.609,-1.123
O8,0.038,-2.223,0.155
H9,-1.206,2.231,-3.181
H10,0.467,2.257,0.778
H11,0.955,0.766,2.564
H12,-0.194,-0.579,2.680
H13,1.389,-0.859,1.995
H14,-1.605,-0.931,-0.171
H15,-0.275,-2.083,-1.946
H16,1.257,-1.283,-1.314

Double bond: C3=C4
Triple bond: C1#C2

C3=C4 Z: C2 and C6 on the same side